Computed isomers of C9H14O2S (isolated molecules, 298.15 K, from a machine-learned potential, ±0.9 kJ/mol):

{"isomer": "C=CC/C=C(\\C1CC1)S(C)(=O)=O", "relative_enthalpy_kj_per_mol": 0}
{"isomer": "C=CC/C=C(/C1CC1)S(C)(=O)=O", "relative_enthalpy_kj_per_mol": 8}